# Calculated dissociation curves (isolated molecules, molecules kept rigid in the shapes that they have in contact, zero with the same shapes far apart, ±0.004 eV)

## ClC(Cl)Cl and O=c1cc[nH]c(=O)[nH]1, Cl···H

distance (Å): interaction energy (eV)
- 2.13: -0.150
- 2.33: -0.293
- 2.53: -0.325
- 2.73: -0.307
- 2.93: -0.270
- 3.23: -0.209
- 3.53: -0.157
- 4.03: -0.097
- 4.53: -0.061
- 5.53: -0.027
- 6.53: -0.014
- 8.53: -0.005

## NCCCCN and CC, C···C

- 3.39: -0.038
- 3.59: -0.082
- 3.79: -0.092
- 3.99: -0.086
- 4.19: -0.074
- 4.49: -0.055
- 4.79: -0.040
- 5.29: -0.022
- 5.79: -0.013
- 6.79: -0.005
- 7.79: -0.003
- 9.79: -0.001

## OC[C@@H]1O[C@@H]1O and ClC(Cl)Cl, H···Cl

- 2.16: -0.164
- 2.36: -0.264
- 2.56: -0.288
- 2.76: -0.274
- 2.96: -0.244
- 3.26: -0.192
- 3.56: -0.146
- 4.06: -0.091
- 4.56: -0.058
- 5.56: -0.025
- 6.56: -0.012
- 8.56: -0.004

## CC(=O)O and CC(N)=O, H···O

- 1.25: -0.173
- 1.45: -0.701
- 1.65: -0.810
- 1.85: -0.755
- 2.05: -0.647
- 2.35: -0.482
- 2.65: -0.350
- 3.15: -0.207
- 3.65: -0.129
- 4.65: -0.057
- 5.65: -0.029
- 7.65: -0.011

## CC[C@@H](O)S and OC=O, S···H

- 1.92: -0.137
- 2.12: -0.301
- 2.32: -0.338
- 2.52: -0.318
- 2.72: -0.278
- 3.02: -0.213
- 3.32: -0.158
- 3.82: -0.094
- 4.32: -0.058
- 5.32: -0.024
- 6.32: -0.010
- 8.32: -0.003

## S and CC(N)=O, S···H

- 2.26: -0.148
- 2.46: -0.231
- 2.66: -0.251
- 2.86: -0.239
- 3.06: -0.214
- 3.36: -0.170
- 3.66: -0.130
- 4.16: -0.082
- 4.66: -0.052
- 5.66: -0.023
- 6.66: -0.011
- 8.66: -0.004